A distorted molecule, calculated positions (Å), relaxed positions (Å), forces (kcal/mol/Å, ±0.2) and work on the way back, half of force times distance (kcal/mol). Atoms in the order of the SMILES, hydrogens last

**COC(=O)CC=C=Cc1ccc(Cl)cc1**

atom x y z x0 y0 z0 Fx Fy Fz work
C1 -1.516 4.196 -1.493 -1.516 4.196 -1.493 0.3 0.6 0.2 0.0
O2 -1.428 2.990 -2.261 -1.428 2.990 -2.261 0.0 -0.8 -0.4 0.0
C3 -1.321 1.872 -1.529 -1.321 1.872 -1.529 0.1 0.5 -0.1 0.0
O4 -1.322 1.860 -0.326 -1.322 1.860 -0.326 0.0 -0.1 0.1 0.0
C5 -1.162 0.659 -2.421 -1.162 0.659 -2.421 -0.3 0.2 0.1 0.0
C6 -1.495 -0.611 -1.694 -1.495 -0.611 -1.694 -0.7 0.6 -0.6 0.0
C7 -0.587 -1.418 -1.218 -0.587 -1.418 -1.218 1.1 -1.4 0.0 0.0
C8 0.340 -2.169 -0.669 0.340 -2.169 -0.669 -3.2 3.5 -2.0 0.0
C9 0.887 -1.928 0.675 0.887 -1.928 0.675 -18.2 2.2 -32.0 0.0
C10 0.541 -0.791 1.413 0.541 -0.791 1.413 -2.0 2.8 -0.5 0.0
C11 1.066 -0.585 2.679 1.066 -0.585 2.679 -13.1 30.0 12.1 0.0
C12 1.946 -1.521 3.215 1.946 -1.521 3.215 -59.6 146.7 68.0 0.0
Cl13 2.599 -1.265 4.798 2.599 -1.265 4.798 1.2 -10.7 -11.3 0.0
C14 2.101 -2.440 2.372 2.306 -2.653 2.502 227.0 -230.3 151.2 57.6
C15 1.774 -2.848 1.233 1.774 -2.848 1.233 -82.2 -3.0 -162.6 0.0
H16 -1.618 4.995 -2.218 -1.618 4.995 -2.218 0.0 -0.2 0.2 0.0
H17 -0.617 4.329 -0.898 -0.617 4.329 -0.898 -0.1 0.0 0.0 0.0
H18 -2.378 4.160 -0.833 -2.378 4.160 -0.833 -0.2 0.0 0.0 0.0
H19 -1.784 0.796 -3.305 -1.784 0.796 -3.305 0.1 -0.2 0.0 0.0
H20 -0.124 0.647 -2.754 -0.124 0.647 -2.754 0.2 0.0 -0.1 0.0
H21 -2.543 -0.829 -1.520 -2.543 -0.829 -1.520 -0.1 0.0 0.3 0.0
H22 0.734 -3.016 -1.221 0.734 -3.016 -1.221 0.0 -0.1 0.1 0.0
H23 -0.138 -0.061 0.990 -0.138 -0.061 0.990 0.2 -0.4 0.0 0.0
H24 0.803 0.292 3.251 0.803 0.292 3.251 -3.2 3.2 -2.1 0.0
H25 2.991 -3.369 2.933 2.991 -3.369 2.933 -52.4 55.6 -32.0 0.0
H26 2.050 -3.731 0.671 2.050 -3.731 0.671 5.3 1.2 11.5 0.0

Sum of the work: 57.6 kcal/mol. Energy above the relaxed shape: 67.4 kcal/mol